# Electron affinities of radicals, calculated (gas phase, 298.15 K, from a machine-learned potential, ±2 kJ/mol)

| radical | anion | electron affinity (kJ/mol) |
| --- | --- | --- |
| C=CCC([NH])[SiH3] | C=CCC([NH-])[SiH3] | 111.2 |
| CN(C)C1=C(Cl)N=N[N]1 | CN(C)c1[n-]nnc1Cl | 272.5 |
| C=Cc1ccc([O])s1 | C=Cc1ccc([O-])s1 | 207.2 |
| C=C([O])COC(F)(F)F | C=C([O-])COC(F)(F)F | 224.8 |